Computed reaction thermochemistry (gas phase, 298.15 K, machine-learned potential, ±0.8 kcal/mol)

reaction: type | heat of reaction (kcal/mol) | Gibbs energy of reaction (kcal/mol)
- O=[N+]([O-])C1=CC1c1ccc([N+](=O)[O-])cc1 + ClCl -> O=[N+]([O-])C1=CC1(Cl)c1ccc([N+](=O)[O-])cc1 + Cl: chlorination of a saturated carbon | -28.6 | -28.0
- CCC(N)(O)Cc1ccc([N+](=O)[O-])cc1 -> CCC(N)=Cc1ccc([N+](=O)[O-])cc1 + O: loss of water | 9.3 | -2.6
- Nc1ccc(CC(CO)c2ccc(F)cc2)cc1 -> Nc1ccc(CC(C=O)c2ccc(F)cc2)cc1 + [H][H]: loss of hydrogen from the alcohol | 17.4 | 8.4
- CC(=O)NC1C(CCO)CSC1C -> C=CC1CSC(C)C1NC(C)=O + O: loss of water | 13.0 | 0.1
- CCCC=NCC(N)=O + ClCl -> CCCC=NC(Cl)C(N)=O + Cl: chlorination of a saturated carbon | -26.7 | -25.7
- CC(C)(C)c1ccc2ccc(F)nc2c1 + ClCl -> CC(C)(CCl)c1ccc2ccc(F)nc2c1 + Cl: chlorination of a saturated carbon | -28.1 | -27.4
- NCC=CC1CC1c1ccc([N+](=O)[O-])cc1 + C -> C=CCN + CC1CC1c1ccc([N+](=O)[O-])cc1: exchange of groups with methane | 4.9 | 2.8
- COC(=O)c1cc(C=O)nc(C=O)c1 + CN -> CN=Cc1cc(C(=O)OC)cc(C=O)n1 + O: imine formation with methylamine | -7.3 | -6.0
- N#CCC(N)CCO + C -> CCC(N)CC#N + CO: exchange of groups with methane | 7.8 | 5.2
- NC(O)C=CC(=O)Cc1ccccc1 + C=CC=C -> NC(O)C1CC=CCC1C(=O)Cc1ccccc1: Diels-Alder reaction with 1,3-butadiene | -40.5 | -25.5
- CSCC=CC(=O)CN(C)C + C -> CC=CC(=O)CN(C)C + CSC: exchange of groups with methane | 3.7 | 1.4
- O=C(Cl)n1nnc(Cl)n1 + O -> O=C(O)n1nnc(Cl)n1 + Cl: hydrolysis of the acyl chloride | -12.9 | -12.0